## Isomers (calculated, isolated molecules, 298.15 K)

### C8H12O4S (±0.2 kcal/mol)

isomer: enthalpy above the lowest of these (kcal/mol)
- CC(=O)C/C=C/C(=O)OC[S@](C)=O: 1.0
- CC(=O)C/C=C\C(=O)OC[S@](C)=O: 0.0

### C10H11NO3 (±0.6 kcal/mol)

- NCc1cccc(C(=O)OCC=O)c1: 28.9
- O=CCNC(=O)c1cccc(CO)c1: 25.0
- NCCOC(=O)c1cccc(C=O)c1: 23.5
- O=Cc1cccc(C(=O)NCCO)c1: 20.8
- CC(=O)COC(=O)c1cccc(N)c1: 15.5
- CC(=O)c1cccc(C(=O)OCN)c1: 11.5
- CC(=O)NCOC(=O)c1ccccc1: 3.0
- CCOC(=O)c1cccc(C(N)=O)c1: 0.0